A distorted molecule, calculated positions (Å), relaxed positions (Å), forces (kcal/mol/Å, ±0.2) and work on the way back, half of force times distance (kcal/mol). Atoms in the order of the SMILES, hydrogens last

# C=C[C@@H](S)OC(=O)Cc1ccncc1

25
positions, relaxed positions, forces, work
C 1.836 1.122 -1.847 1.932 1.059 -1.776 49.1 -174.7 -18.9 7.2
C 2.240 -0.227 -1.962 2.236 -0.216 -2.007 30.7 53.2 -77.6 2.0
C 1.683 -1.354 -1.142 1.747 -1.367 -1.191 7.4 -19.8 -75.0 2.2
S 3.119 -2.314 -0.616 3.179 -2.270 -0.538 66.6 86.5 -20.3 3.1
O 0.934 -0.815 -0.136 0.913 -0.862 -0.148 -12.5 15.5 41.6 -0.5
C 0.178 -1.848 0.546 0.083 -1.752 0.422 -29.3 641.9 258.9 16.2
O 0.157 -2.740 0.088 0.006 -2.908 0.096 -27.0 -674.0 -283.1 57.5
C -0.742 -1.230 1.670 -0.713 -1.111 1.536 -35.8 60.2 -142.7 12.6
C -1.409 0.178 1.129 -1.273 0.232 1.158 180.5 38.3 93.2 14.7
C -0.506 1.366 1.407 -0.614 1.416 1.471 -167.2 -16.7 -55.5 6.8
C -1.176 2.593 1.107 -1.166 2.625 1.065 1.6 71.4 -19.6 1.6
N -2.372 2.822 0.402 -2.308 2.729 0.383 35.7 -92.9 20.2 5.3
C -2.975 1.551 0.085 -2.937 1.588 0.090 -34.8 262.2 -24.9 4.1
C -2.578 0.480 0.578 -2.468 0.331 0.452 4.3 -264.8 -32.0 22.0
H 1.421 1.329 -0.979 1.289 1.346 -0.957 -59.2 30.3 82.3 5.1
H 2.244 1.816 -2.420 2.322 1.836 -2.417 36.4 67.0 -58.4 2.0
H 3.083 -0.576 -2.922 2.880 -0.494 -2.831 -67.0 23.6 70.4 11.0
H 1.110 -2.094 -1.929 1.168 -2.065 -1.792 20.8 42.2 48.6 4.5
H 2.488 -3.292 -0.313 2.499 -3.388 -0.255 -58.4 -97.7 29.6 5.2
H -0.030 -1.042 2.319 -0.038 -1.009 2.388 60.4 32.8 94.9 3.6
H -1.520 -1.832 1.959 -1.501 -1.809 1.806 -30.1 -44.3 16.6 -2.1
H 0.258 1.378 2.057 0.320 1.400 2.017 68.0 -6.1 39.7 1.2
H -0.709 3.664 1.357 -0.666 3.555 1.301 -15.0 -62.3 -6.7 3.3
H -3.908 1.709 -0.387 -3.864 1.684 -0.460 -14.1 -7.0 -18.8 0.5
H -2.950 -0.483 0.009 -3.029 -0.555 0.184 -11.0 35.3 37.4 2.4

Sum of the work: 191.5 kcal/mol. Energy above the relaxed shape: 190.0 kcal/mol